**Heats of reaction, computed (gas phase, 298.15 K, ±3 kJ/mol)**

| reaction | type | ΔH (kJ/mol) |
| --- | --- | --- |
| CC(=O)OCNS(=O)(=O)CCO -> C=CS(=O)(=O)NCOC(C)=O + O | loss of water | 55 |
| CC(=O)OCNS(=O)(=O)CCO + O -> CC(=O)O + O=S(=O)(CCO)NCO | hydrolysis of the C(=O)-O bond | 9 |
| CC(=O)OCNS(=O)(=O)CCO + ClCl -> O=C(CCl)OCNS(=O)(=O)CCO + Cl | chlorination of a saturated carbon | -96 |
| CC(=O)OCNS(=O)(=O)CCO + ClCl -> CC(=O)OCNS(=O)(=O)C(Cl)CO + Cl | chlorination of a saturated carbon | -104 |
| CC(=O)OCNS(=O)(=O)CCO + C -> CCS(=O)(=O)NCOC(C)=O + CO | exchange of groups with methane | 29 |
| CC(=O)OCNS(=O)(=O)CCO -> CC(=O)OCNS(=O)(=O)CC=O + [H][H] | loss of hydrogen from the alcohol | 85 |